Bond lengths and angles (computed, isolated molecules, atoms numbered as in the SMILES, hydrogens last)

**Cc1cc(C(C)(C)CN)n(P(C)C)n1**

bond     length (Å)
C1-C2    1.491
C2:C3    1.413
C3:C4    1.376
C4-C5    1.511
C5-C6    1.529
C5-C7    1.532
C5-C8    1.537
C8-N9    1.461
C4:N10   1.377
N10-P11  1.745
P11-C12  1.826
P11-C13  1.825
N10:N14  1.370
N14:C2   1.321

angle      value (degrees)
C1-C2-C3   128.4
C1-C2-N14  120.6
C3-C2-N14  110.9
C2-C3-C4   106.0
C3-C4-C5   128.3
C3-C4-N10  106.0
C5-C4-N10  125.7
C4-C5-C6   108.8
C4-C5-C7   111.2
C4-C5-C8   110.4
C6-C5-C7   108.3
C6-C5-C8   109.1
C7-C5-C8   109.0
C5-C8-N9   111.3

**COC(=O)C[P@@](C)[C@@H](C)Oc1oncc1[N+](=O)[O-]**

bond     length (Å)
C1-O2    1.437
O2-C3    1.338
C3=O4    1.207
C3-C5    1.500
C5-P6    1.854
P6-C7    1.831
P6-C8    1.854
C8-C9    1.515
C8-O10   1.460
O10-C11  1.302
C11:O12  1.327
O12:N13  1.427
N13:C14  1.302
C14:C15  1.412
C15-N16  1.413
N16=O17  1.226
N16-O18  1.228
C15:C11  1.372

angle        value (degrees)
C1-O2-C3     115.1
O2-C3-O4     124.0
O2-C3-C5     111.2
O4-C3-C5     124.8
C3-C5-P6     117.4
C5-P6-C7     102.4
C5-P6-C8     101.2
C7-P6-C8     100.7
P6-C8-C9     111.9
P6-C8-O10    110.0
C9-C8-O10    108.3
C8-O10-C11   118.2
O10-C11-O12  120.5
O10-C11-C15  130.3

**CC(C)(C)[C@@H]1[C@@H](NO)CC[C@]1(C)/C(O)=N/O**

bond     length (Å)
C1-C2    1.531
C2-C3    1.530
C2-C4    1.535
C2-C5    1.555
C5-C6    1.542
C6-N7    1.462
N7-O8    1.440
C6-C9    1.539
C9-C10   1.531
C10-C11  1.550
C11-C12  1.529
C11-C13  1.503
C13-O14  1.346
C13=N15  1.281
N15-O16  1.425
C11-C5   1.565

angle      value (degrees)
C1-C2-C3   108.1
C1-C2-C4   106.6
C1-C2-C5   112.0
C3-C2-C4   108.2
C3-C2-C5   113.0
C4-C2-C5   108.8
C2-C5-C6   115.7
C2-C5-C11  120.5
C6-C5-C11  103.3
C5-C6-N7   113.7
C5-C6-C9   105.9
N7-C6-C9   114.9
C6-N7-O8   108.7
C6-C9-C10  106.0

**C#CCC(=O)O[C@@H](C=C)C=O**

bond     length (Å)
C1#C2    1.203
C2-C3    1.455
C3-C4    1.511
C4=O5    1.197
C4-O6    1.353
O6-C7    1.422
C7-C8    1.495
C8=C9    1.331
C7-C10   1.524
C10=O11  1.201

angle       value (degrees)
C1-C2-C3    179.3
C2-C3-C4    113.4
C3-C4-O5    127.0
C3-C4-O6    109.2
O5-C4-O6    123.9
C4-O6-C7    114.3
O6-C7-C8    108.2
O6-C7-C10   110.0
C8-C7-C10   109.4
C7-C8-C9    123.0
C7-C10-O11  123.7

**CCCOCOCC(F)(F)F**

bond    length (Å)
C1-C2   1.521
C2-C3   1.511
C3-O4   1.425
O4-C5   1.388
C5-O6   1.413
O6-C7   1.404
C7-C8   1.513
C8-F9   1.339
C8-F10  1.332
C8-F11  1.339

angle       value (degrees)
C1-C2-C3    112.6
C2-C3-O4    108.2
C3-O4-C5    113.4
O4-C5-O6    112.7
C5-O6-C7    113.7
O6-C7-C8    111.1
C7-C8-F9    109.8
C7-C8-F10   112.1
C7-C8-F11   112.1
F9-C8-F10   107.8
F9-C8-F11   107.6
F10-C8-F11  107.3